Tautomeric equilibria (calculated, isolated molecules, 298.15 K, ±1.5 kJ/mol)

tautomer A: tautomer B; ΔH (A to B) (kJ/mol); ΔG (A to B) (kJ/mol)
O=C(CO)N=CBr: OC=C(O)N=CBr; 49; 48
O=C(CO)N=CBr: O=CC(O)N=CBr; 40; 41
O=C(CO)N=CCCl: OC=C(O)N=CCCl; 42; 42
O=C(CO)N=CCCl: O=CC(O)N=CCCl; 27; 30